**Calculated effects of one substituent (gas phase, 298.15 K, from a machine-learned potential, ±0.02 eV)**

Bond dissociation enthalpy

substituent: molecule, product, bond dissociation enthalpy (eV)
- methylsulfonyl: CCCCS(C)(=O)=O, CCC[CH]S(C)(=O)=O + [H], 4.343
- mercapto: CCCCS, CCC[CH]S + [H], 4.067
- fluoromethyl: CCCCCF, CCC[CH]CF + [H], 4.329
- allyl: C=CCCCCC, C=CC[CH]CCC + [H], 4.303
- cyano: CCCCC#N, CCC[CH]C#N + [H], 4.041
- propargyl: C#CCCCCC, C#CC[CH]CCC + [H], 4.345
- methoxy: CCCCOC, CCC[CH]OC + [H], 4.125
- carboxy: CCCCC(=O)O, CCC[CH]C(=O)O + [H], 4.075

- allyl: C=CCC(C)OO, [CH2]C(CC=C)OO + [H], 4.477
- formyl: CC(C=O)OO, [CH2]C(C=O)OO + [H], 4.464
- 4-cyanophenyl: CC(OO)c1ccc(C#N)cc1, [CH2]C(OO)c1ccc(C#N)cc1 + [H], 4.490
- methoxycarbonyl: COC(=O)C(C)OO, [CH2]C(OO)C(=O)OC + [H], 4.484
- 2-thienyl: CC(OO)c1cccs1, [CH2]C(OO)c1cccs1 + [H], 4.475
- methoxymethyl: COCC(C)OO, [CH2]C(COC)OO + [H], 4.456
- acetoxy: CC(=O)OC(C)OO, [CH2]C(OO)OC(C)=O + [H], 4.516
- 4-aminophenyl: CC(OO)c1ccc(N)cc1, [CH2]C(OO)c1ccc(N)cc1 + [H], 4.465

Oxime formation with NO

substituent: molecule, product, reaction enthalpy (eV)
- isopropenyl: C=C(C)CC(=O)CF, C=C(C)CC(CF)=NO + O, -0.531
- hydroxy: O=C(CO)CF, OCC(CF)=NO + O, -0.416
- isopropyl: CC(C)CC(=O)CF, CC(C)CC(CF)=NO + O, -0.477
- aminomethyl: NCCC(=O)CF, NCCC(CF)=NO + O, -0.465
- fluoro: O=C(CF)CF, ON=C(CF)CF + O, -0.550
- carboxy: O=C(O)CC(=O)CF, O=C(O)CC(CF)=NO + O, -0.534
- trifluoromethyl: O=C(CF)CC(F)(F)F, ON=C(CF)CC(F)(F)F + O, -0.573
- acetoxy: CC(=O)OCC(=O)CF, CC(=O)OCC(CF)=NO + O, -0.449